## Isomers (computed, gas phase, 298.15 K)

### C8H8FNO2 (±0.9 kJ/mol)

isomer: ΔH relative to the lowest isomer listed (kJ/mol)
COc1cccc(F)c1/C=N/O: 0
COc1cccc(F)c1/C=N\O: 4

### C15H28O (±3 kJ/mol)

CC(C)[C@]12CCCC[C@H]1CC[C@@H](CCO)C2: 0
CC(C)(C)[C@H]1[C@H](CO)CCC[C@H]2CCC[C@@H]21: 46
CC(C)(C)[C@]12CCCC[C@H]1CCCCOC2: 95

### C14H15F5O2 (±1.3 kJ/mol)

C[C@H]1CCc2cc([C@@H](O)OC(F)(F)F)ccc2[C@@H]1C(F)F: 0
C[C@H]1CCc2cc([C@H](O)OC(F)(F)F)ccc2[C@@H]1C(F)F: 1
C[C@H]1CCc2cc([C@H](O)OC(F)(F)F)ccc2[C@H]1C(F)F: 7
C[C@H]1CCc2cc([C@@H](O)OC(F)(F)F)ccc2[C@H]1C(F)F: 8

### C14H19NS (±3 kJ/mol)

c1ccc(CC[C@H]2SC[C@@H]3CCC[C@@H]32)nc1: 0
c1ccc(S[C@H]2CC[C@H]3NCCC[C@@H]32)cc1: 29
c1ccc2c(c1)C[C@H]1CCNCC[C@H]1CS2: 45
C(=N\c1csc2c1CCC2)/C1CCCCC1: 66
c1nc(SCC2CCCCC2)cc2c1CC2: 108

### C4H14N2Si (±1.4 kJ/mol)

CN(C)[SiH2]CCN: 0
NCC[C@H]([SiH3])CN: 60
CN(C)C[SiH2]CN: 86
CN(C)C[C@H](N)[SiH3]: 101

### C13H14O (±1 kJ/mol)

C=CC/C=C/C(=O)Cc1ccccc1: 0
C=CC/C=C\C(=O)Cc1ccccc1: 11

### C9H11N (±0.8 kJ/mol)

NC/C=C/c1ccccc1: 0
NC/C=C\c1ccccc1: 9

### C9H12N2OS2 (±3 kJ/mol)

NC(=O)CSSCc1ccc(N)cc1: 0
CC(=O)NCSSCc1ccncc1: 43
Cc1ccc(NC(=S)N[S@](C)=O)cc1: 135
COc1ccc(NC(=S)NSC)cc1: 150